**Conformers, computed (isolated molecules, atoms numbered as in the SMILES, hydrogens last, from a machine-learned potential, ±0.1 kcal/mol)**

**C[Si](C)(C)[C@H]1C(=O)NC(=O)[C@@H]1CC#N**

| conformer | shape | energy above the lowest (kcal/mol) |
| --- | --- | --- |
| 1 | C1-Si2-C5-C6 67°; C9-C11-C12-C13 180° | 0.00 |
| 2 | C1-Si2-C5-C6 -171°; C9-C11-C12-C13 -68° | 0.67 |
| 3 | C1-Si2-C5-C6 -171°; C9-C11-C12-C13 72° | 3.30 |

**CC(C)(C)NC[C@H]1[C@H](C=O)[C@H](C(=O)O)CN1C(F)F**

| conformer | shape | energy above the lowest (kcal/mol) |
| --- | --- | --- |
| 1 | C1-C2-N5-C6 64°; C2-N5-C6-C7 105°; N5-C6-C7-C8 67°; C7-C8-C9-O10 -117°; C8-C11-C12-O13 -139° | 0.00 |
| 2 | C1-C2-N5-C6 -172°; C2-N5-C6-C7 -171°; N5-C6-C7-C8 -172°; C7-C8-C9-O10 -119°; C8-C11-C12-O13 -139° | 0.25 |
| 3 | C1-C2-N5-C6 172°; C2-N5-C6-C7 168°; N5-C6-C7-C8 173°; C7-C8-C9-O10 176°; C8-C11-C12-O13 2° | 0.66 |
| 4 | C1-C2-N5-C6 -172°; C2-N5-C6-C7 -173°; N5-C6-C7-C8 59°; C7-C8-C9-O10 -42°; C8-C11-C12-O13 28° | 1.76 |
| 5 | C1-C2-N5-C6 -173°; C2-N5-C6-C7 -173°; N5-C6-C7-C8 59°; C7-C8-C9-O10 -53°; C8-C11-C12-O13 -122° | 1.92 |